## Calculated geometry and vibrations of CCOCN(C)[C@@H]1NCC[C@](C)(SCNc2nnc(Br)[nH]2)[C@@H]1C#N, C14H24BrN7OS (gas phase, Å, at the energy minimum)

48
C14H24BrN7OS
C 0.4422 1.8253 -4.1336
C 1.4168 2.2409 -3.0601
O 1.8516 1.0758 -2.3804
C 2.6660 1.3961 -1.2609
N 3.0418 0.2337 -0.5290
C 4.0150 -0.5901 -1.2410
C 1.9912 -0.5759 0.0535
N 1.2326 -1.3641 -0.9032
C 0.3145 -2.2904 -0.2475
C -0.5953 -1.6621 0.8196
C 0.1950 -0.8028 1.8140
C 1.0980 -1.6770 2.6974
S -0.8800 -0.0597 3.1054
C -1.8904 1.3131 2.4442
N -2.8524 1.0477 1.4128
C -3.9048 0.2210 1.6830
N -4.2965 -0.1678 2.8683
N -5.4495 -0.9387 2.6871
C -5.6748 -0.9716 1.4163
Br -7.0698 -1.8485 0.5637
N -4.7318 -0.2693 0.7122
C 1.0533 0.2159 1.0116
C 0.1613 1.0697 0.2226
N -0.5837 1.6657 -0.4329
H 0.1058 2.6948 -4.6961
H -0.4258 1.3478 -3.6829
H 0.9101 1.1246 -4.8224
H 0.9356 2.9204 -2.3483
H 2.2814 2.7579 -3.4921
H 2.1270 2.0975 -0.6171
H 3.5813 1.8898 -1.6028
H 4.3576 -1.3848 -0.5800
H 3.6070 -1.0435 -2.1452
H 4.8699 0.0315 -1.5014
H 2.5134 -1.2912 0.6896
H 0.7633 -0.7490 -1.5586
H 0.9117 -3.0862 0.2033
H -0.2976 -2.7612 -1.0154
H -1.3509 -1.0446 0.3298
H -1.1266 -2.4395 1.3708
H 1.6624 -2.4035 2.1189
H 1.7940 -1.0611 3.2655
H 0.4803 -2.2309 3.4038
H -1.2588 2.1292 2.1127
H -2.4162 1.6205 3.3474
H -2.4833 1.0446 0.4757
H -4.7284 -0.0841 -0.2740
H 1.6367 0.8343 1.6959

Harmonic vibrations (cm^-1): 9, 22, 36, 38, 54, 61, 90, 103, 106, 132, 137, 149, 160, 178, 185, 193, 204, 215, 226, 248, 256, 272, 278, 304, 312, 320, 341, 357, 371, 378, 401, 406, 414, 428, 440, 452, 502, 518, 552, 567, 586, 604, 653, 683, 713, 722, 731, 737, 792, 824, 847, 860, 895, 902, 922, 926, 971, 986, 990, 995, 1006, 1013, 1032, 1054, 1067, 1085, 1094, 1117, 1122, 1132, 1142, 1151, 1162, 1177, 1179, 1187, 1188, 1223, 1233, 1266, 1269, 1284, 1294, 1314, 1322, 1332, 1356, 1361, 1375, 1383, 1389, 1390, 1410, 1413, 1425, 1430, 1448, 1459, 1471, 1478, 1490, 1490, 1494, 1496, 1507, 1508, 1515, 1517, 1523, 1527, 1539, 1562, 1642, 2275, 2990, 3009, 3030, 3032, 3037, 3045, 3047, 3047, 3048, 3071, 3075, 3082, 3092, 3101, 3104, 3121, 3123, 3129, 3133, 3142, 3161, 3513, 3598, 3668
Zero-point energy: 249.4 kcal/mol
Entropy at 298.15 K (vibrations below 60 cm^-1 counted as 60): 711.8 J/(mol K)
Rotational constants (GHz): 0.306, 0.082, 0.074